# Acidities (calculated, gas phase, 298.15 K, machine-learned potential, ±0.5 kcal/mol)

## carboxymethylcyclohexane (O=C(O)CC1CCCCC1)

| ion formed | atom | deprotonation enthalpy (kcal/mol) |
| --- | --- | --- |
| O=C([O-])CC1CCCCC1 | O | 345.0 |
| O=C(O)[CH-]C1CCCCC1 | C | 368.1 |

## CC(=O)C(C)CCCl

| ion formed | atom | deprotonation enthalpy (kcal/mol) |
| --- | --- | --- |
| CC(=O)[C-](C)CCCl | C | 361.1 |
| [CH2-]C(=O)C(C)CCCl | C | 361.8 |

## C#CC(O)C=C

| ion formed | atom | deprotonation enthalpy (kcal/mol) |
| --- | --- | --- |
| C#CC([O-])C=C | O | 365.6 |
| [C-]#CC(O)C=C | C | 370.1 |

## COC(=O)CS(=O)(=O)NCC=O

| ion formed | atom | deprotonation enthalpy (kcal/mol) |
| --- | --- | --- |
| COC(=O)[CH-]S(=O)(=O)NCC=O | C | 336.2 |
| COC(=O)CS(=O)(=O)[N-]CC=O | N | 336.2 |
| COC(=O)CS(=O)(=O)N[CH-]C=O | C | 339.9 |

## C=C(C)C=CC1CC1CCO

| ion formed | atom | deprotonation enthalpy (kcal/mol) |
| --- | --- | --- |
| C=C(C)C=CC1CC1CC[O-] | O | 371.8 |